**Computed bond dissociation enthalpies (isolated molecules, 298.15 K, from a machine-learned potential, ±0.6 kcal/mol)**

CC(C)(C)c1cccnc1C(N)=O

bond	radicals formed	bond dissociation enthalpy (kcal/mol)
C-C	[CH3] + C[C](C)c1cccnc1C(N)=O	74.0
C-C	CC(C)(C)c1[c]nccc1 + N[C]=O	90.3
C-C	C[C](C)C + NC(=O)c1[c]cccn1	93.6
C-N	CC(C)(C)c1cccnc1[C]=O + [NH2]	99.7
C-H	[CH2]C(C)(C)c1cccnc1C(N)=O + [H]	100.8
C-H	CC(C)(C)c1cc[c]nc1C(N)=O + [H]	107.9
C-H	CC(C)(C)c1[c]ccnc1C(N)=O + [H]	109.6
C-H	CC(C)(C)c1c[c]cnc1C(N)=O + [H]	113.1
N-H	CC(C)(C)c1cccnc1C([NH])=O + [H]	113.7

CC(C)c1cccc(NC(=O)CS)c1

bond	radicals formed	bond dissociation enthalpy (kcal/mol)
C-S	[CH2]C(=O)Nc1cccc(C(C)C)c1 + [SH]	71.7
C-C	[CH3] + C[CH]c1cccc(NC(=O)CS)c1	77.0
C-C	CC(C)c1cccc(N[C]=O)c1 + [CH2]S	81.6
C-N	CC(C)c1cccc([NH])c1 + O=[C]CS	85.2
S-H	CC(C)c1cccc(NC(=O)C[S])c1 + [H]	86.9
C-H	C[C](C)c1cccc(NC(=O)CS)c1 + [H]	87.0
C-H	CC(C)c1cccc(NC(=O)[CH]S)c1 + [H]	87.9
N-H	CC(C)c1cccc([N]C(=O)CS)c1 + [H]	98.0
C-C	C[CH]C + O=C(CS)Nc1c[c]ccc1	101.1
C-H	[CH2]C(C)c1cccc(NC(=O)CS)c1 + [H]	101.8
C-N	CC(C)c1c[c]ccc1 + [NH]C(=O)CS	112.2
C-H	CC(C)c1[c]c(NC(=O)CS)ccc1 + [H]	112.5
C-H	CC(C)c1c[c]cc(NC(=O)CS)c1 + [H]	112.6
C-H	CC(C)c1[c]ccc(NC(=O)CS)c1 + [H]	113.0
C-H	CC(C)c1cc[c]c(NC(=O)CS)c1 + [H]	113.5

CC(=O)c1coc(-c2ccccc2)n1

bond	radicals formed	bond dissociation enthalpy (kcal/mol)
C-C	[CH3] + O=[C]c1coc(-c2ccccc2)n1	88.0
C-H	[CH2]C(=O)c1coc(-c2ccccc2)n1 + [H]	95.7
C-C	C[C]=O + [c]1coc(-c2ccccc2)n1	105.2
C-H	CC(=O)c1coc(-c2c[c]ccc2)n1 + [H]	113.0
C-H	CC(=O)c1coc(-c2cc[c]cc2)n1 + [H]	113.0
C-H	CC(=O)c1coc(-c2[c]cccc2)n1 + [H]	113.8
C-H	CC(=O)c1[c]oc(-c2ccccc2)n1 + [H]	122.3
C-C	CC(=O)c1co[c]n1 + [c]1ccccc1	128.5

CC(=O)CC(C)(C)N(C)C

bond	radicals formed	bond dissociation enthalpy (kcal/mol)
C-N	C[C](C)CC(C)=O + C[N]C	73.5
C-C	[CH2]C(C)=O + C[C](C)N(C)C	74.0
C-N	C[N]C(C)(C)CC(C)=O + [CH3]	75.7
C-C	C[C](CC(C)=O)N(C)C + [CH3]	78.5
C-C	C[C]=O + [CH2]C(C)(C)N(C)C	82.8
C-C	[CH3] + CN(C)C(C)(C)C[C]=O	83.7
C-H	[CH2]N(C)C(C)(C)CC(C)=O + [H]	91.6
C-H	CC(=O)[CH]C(C)(C)N(C)C + [H]	92.5
C-H	[CH2]C(=O)CC(C)(C)N(C)C + [H]	95.8
C-H	[CH2]C(C)(CC(C)=O)N(C)C + [H]	102.2

COc1ccc(C2C=CCCC2Cl)cc1

bond	radicals formed	bond dissociation enthalpy (kcal/mol)
C-O	[CH3] + [O]c1ccc(C2C=CCCC2Cl)cc1	64.2
C-H	COc1ccc([C]2C=CCCC2Cl)cc1 + [H]	76.8
C-H	COc1ccc(C2C=C[CH]CC2Cl)cc1 + [H]	84.1
C-Cl	COc1ccc(C2[CH]CCC=C2)cc1 + [Cl]	86.1
C-C	COc1cc[c]cc1 + ClC1[CH]C=CCC1	87.7
C-H	COc1ccc(C2C=CCC[C]2Cl)cc1 + [H]	96.7
C-H	[CH2]Oc1ccc(C2C=CCCC2Cl)cc1 + [H]	97.4
C-H	COc1ccc(C2C=CC[CH]C2Cl)cc1 + [H]	99.4
C-O	C[O] + ClC1CCC=CC1c1cc[c]cc1	101.8
C-H	COc1ccc(C2C=[C]CCC2Cl)cc1 + [H]	109.5
C-H	COc1ccc(C2[C]=CCCC2Cl)cc1 + [H]	110.2
C-H	COc1[c]cc(C2C=CCCC2Cl)cc1 + [H]	112.4
C-H	COc1c[c]c(C2C=CCCC2Cl)cc1 + [H]	112.4

C=CCCC(C=C)Oc1ccccc1

bond	radicals formed	bond dissociation enthalpy (kcal/mol)
C-O	C=C[CH]CCC=C + [O]c1ccccc1	55.1
C-C	[CH2]CC=C + C=C[CH]Oc1ccccc1	74.5
C-C	[CH2]C=C + [CH2]C(C=C)Oc1ccccc1	77.6
C-H	C=CCC[C](C=C)Oc1ccccc1 + [H]	82.9
C-H	C=C[CH]CC(C=C)Oc1ccccc1 + [H]	86.3
C-C	C=CCC[CH]Oc1ccccc1 + [CH]=C	98.3
C-H	C=CC[CH]C(C=C)Oc1ccccc1 + [H]	100.9
C-C	[CH]=C + [CH2]CC(C=C)Oc1ccccc1	101.2
C-O	C=CCCC([O])C=C + [c]1ccccc1	103.0
C-H	C=[C]CCC(C=C)Oc1ccccc1 + [H]	107.6
C-H	C=[C]C(CCC=C)Oc1ccccc1 + [H]	108.9
C-H	[CH]=CCCC(C=C)Oc1ccccc1 + [H]	111.5
C-H	C=CCCC(C=C)Oc1c[c]ccc1 + [H]	112.3
C-H	[CH]=CC(CCC=C)Oc1ccccc1 + [H]	112.4
C-H	C=CCCC(C=C)Oc1[c]cccc1 + [H]	112.6
C-H	C=CCCC(C=C)Oc1cc[c]cc1 + [H]	113.6